Conformers, computed (isolated molecules, atoms numbered as in the SMILES, hydrogens last, machine-learned potential, ±0.1 kcal/mol):

**NC(=O)CC[C@H](Cl)c1ccc(N)cc1**

| conformer | shape | ΔE (kcal/mol) |
| --- | --- | --- |
| 1 | H15-N1-C2-O3 4°; N1-C2-C4-C5 159°; C2-C4-C5-C6 -63°; C4-C5-C6-Cl7 -60°; C5-C6-C8-C9 -110° | 0.00 |
| 2 | H15-N1-C2-O3 -2°; N1-C2-C4-C5 -161°; C2-C4-C5-C6 60°; C4-C5-C6-Cl7 176°; C5-C6-C8-C9 -112° | 0.05 |
| 3 | H15-N1-C2-O3 -158°; N1-C2-C4-C5 -134°; C2-C4-C5-C6 89°; C4-C5-C6-Cl7 76°; C5-C6-C8-C9 -66° | 1.02 |
| 4 | H15-N1-C2-O3 -7°; N1-C2-C4-C5 -176°; C2-C4-C5-C6 -178°; C4-C5-C6-Cl7 -62°; C5-C6-C8-C9 55° | 1.53 |
| 5 | H15-N1-C2-O3 171°; N1-C2-C4-C5 174°; C2-C4-C5-C6 178°; C4-C5-C6-Cl7 -177°; C5-C6-C8-C9 -122° | 1.58 |

**NC(=O)c1nn[nH]n1**

| conformer | shape | ΔE (kcal/mol) |
| --- | --- | --- |
| 1 | H9-N1-C2-O3 -1°; N1-C2-C4-N5 -1° | 0.00 |
| 2 | H9-N1-C2-O3 -179°; N1-C2-C4-N5 180° | 1.73 |

**Brc1cnc(Cc2ccccc2)nc1**

| conformer | shape | ΔE (kcal/mol) |
| --- | --- | --- |
| 1 | N4-C5-C6-C7 -88°; C5-C6-C7-C8 -89° | 0.00 |
| 2 | N4-C5-C6-C7 -89°; C5-C6-C7-C8 93° | 0.01 |

**C[Si](C)(C)c1cnccc1C(=O)Oc1ccc2oncc2c1**

| conformer | shape | ΔE (kcal/mol) |
| --- | --- | --- |
| 1 | C1-Si2-C5-C6 -119°; C9-C10-C11-O12 -171°; C10-C11-O13-C14 180°; C11-O13-C14-C15 72° | 0.00 |
| 2 | C1-Si2-C5-C6 -113°; C9-C10-C11-O12 175°; C10-C11-O13-C14 180°; C11-O13-C14-C15 67° | 0.02 |
| 3 | C1-Si2-C5-C6 -122°; C9-C10-C11-O12 -167°; C10-C11-O13-C14 -179°; C11-O13-C14-C15 75° | 0.03 |
| 4 | C1-Si2-C5-C6 -112°; C9-C10-C11-O12 174°; C10-C11-O13-C14 180°; C11-O13-C14-C15 -122° | 0.19 |
| 5 | C1-Si2-C5-C6 -103°; C9-C10-C11-O12 -27°; C10-C11-O13-C14 180°; C11-O13-C14-C15 130° | 1.04 |

**N[C@]1(B(O)O)C[C@H]2[C@H](CCCN1)[C@](F)(S(N)(=O)=O)[C@H]2NO**

| conformer | shape | ΔE (kcal/mol) |
| --- | --- | --- |
| 1 | H22-N1-C2-B3 -177°; N1-C2-B3-O4 -117°; C2-B3-O4-H24 178°; C2-B3-O5-H25 -177°; C8-C13-S15-N16 -172° | 0.00 |
| 2 | H22-N1-C2-B3 -178°; N1-C2-B3-O4 -116°; C2-B3-O4-H24 178°; C2-B3-O5-H25 -177°; C8-C13-S15-N16 72° | 1.43 |
| 3 | H22-N1-C2-B3 -177°; N1-C2-B3-O4 92°; C2-B3-O4-H24 -173°; C2-B3-O5-H25 174°; C8-C13-S15-N16 69° | 2.92 |
| 4 | H22-N1-C2-B3 -62°; N1-C2-B3-O4 61°; C2-B3-O4-H24 -175°; C2-B3-O5-H25 174°; C8-C13-S15-N16 -52° | 3.40 |
| 5 | H22-N1-C2-B3 -45°; N1-C2-B3-O4 -101°; C2-B3-O4-H24 175°; C2-B3-O5-H25 -177°; C8-C13-S15-N16 -48° | 5.34 |

**N[C@]1(B(O)O)C[C@H]2[C@H](CCCN1)[C@](F)(S(N)(=O)=O)[C@@H]2NO**

| conformer | shape | ΔE (kcal/mol) |
| --- | --- | --- |
| 1 | H22-N1-C2-B3 -176°; N1-C2-B3-O4 -120°; C2-B3-O4-H24 178°; C2-B3-O5-H25 -178°; C8-C13-S15-N16 -178°; hydrogen bond N16-H···O21 1.99 Å; hydrogen bond N20-H···O18 2.18 Å | 0.00 |
| 2 | H22-N1-C2-B3 65°; N1-C2-B3-O4 -79°; C2-B3-O4-H24 176°; C2-B3-O5-H25 -173°; C8-C13-S15-N16 -171°; hydrogen bond O21-H···O18 1.94 Å | 3.46 |
| 3 | H22-N1-C2-B3 -61°; N1-C2-B3-O4 -114°; C2-B3-O4-H24 -180°; C2-B3-O5-H25 -179°; C8-C13-S15-N16 74° | 4.85 |
| 4 | H22-N1-C2-B3 -40°; N1-C2-B3-O4 -110°; C2-B3-O4-H24 174°; C2-B3-O5-H25 -174°; C8-C13-S15-N16 76° | 9.30 |